Geometry and vibrations, computed (isolated molecules, Å, at the energy minimum)

CN[C@@]12CCC[C@]1(N)CCN2, C8H17N3

Harmonic vibrations (cm^-1): 87, 129, 199, 218, 228, 283, 291, 325, 344, 389, 412, 449, 509, 548, 555, 593, 608, 689, 754, 805, 840, 874, 896, 903, 944, 952, 979, 992, 1011, 1031, 1046, 1074, 1100, 1115, 1142, 1155, 1175, 1186, 1200, 1213, 1236, 1255, 1274, 1284, 1327, 1338, 1341, 1353, 1357, 1371, 1440, 1460, 1479, 1482, 1486, 1493, 1506, 1509, 1525, 1527, 1637, 2966, 2977, 3027, 3043, 3054, 3057, 3080, 3083, 3092, 3105, 3112, 3114, 3126, 3487, 3523, 3540, 3578
Zero-point energy: 675 kJ/mol
Entropy at 298.15 K (vibrations below 60 cm^-1 counted as 60): 406.5 J/(mol K)
Rotational constants (GHz): 1.415, 1.136, 0.983

28
CN[C@@]12CCC[C@]1(N)CCN2
H 1.8561 1.7196 -0.7801
H -3.0263 -0.6671 1.0737
H -1.8723 -0.9264 -1.3280
H 0.0570 -2.5251 -1.9730
C -1.3824 -0.9403 -0.3557
C 0.7798 1.9332 -0.7489
C 0.1946 0.4103 1.0036
C -1.0729 0.0409 1.7879
H -0.6984 2.3725 0.7360
N 1.4608 0.0017 1.6054
H 0.9533 2.4192 1.3838
H -2.4471 0.8125 0.3069
H 0.9715 -1.2587 -2.7984
H 0.2313 0.6167 -2.2635
C -0.0035 -0.2715 -0.4053
H -1.2655 -1.9768 -0.0322
H 1.9448 -0.8035 -0.5263
H -1.3249 0.7932 2.5371
H 1.8139 -2.6019 -2.0249
N 1.0444 -1.2510 -0.6443
H 1.5472 0.4239 2.5214
H 1.4717 -1.0037 1.7282
C 0.2879 1.9107 0.6870
C -2.1379 -0.1520 0.7126
N -0.0451 0.8774 -1.3265
C 0.9660 -1.9272 -1.9274
H -0.9039 -0.9076 2.3049
H 0.5999 2.8809 -1.2540

CN[C@@]12CCC[C@@H]1[C@@H](N(C)C)CSC2, C11H22N2S

Harmonic vibrations (cm^-1): 57, 86, 101, 112, 146, 171, 191, 227, 244, 260, 284, 300, 319, 340, 349, 360, 421, 431, 477, 496, 547, 571, 640, 673, 711, 724, 776, 797, 806, 838, 845, 904, 920, 943, 955, 1024, 1027, 1040, 1045, 1063, 1071, 1080, 1101, 1118, 1142, 1145, 1168, 1180, 1184, 1213, 1216, 1223, 1258, 1264, 1269, 1288, 1304, 1308, 1320, 1337, 1340, 1348, 1362, 1384, 1402, 1442, 1454, 1458, 1471, 1476, 1494, 1499, 1500, 1503, 1507, 1510, 1515, 1523, 1527, 1540, 2873, 2932, 2939, 2999, 3048, 3051, 3053, 3060, 3064, 3067, 3083, 3084, 3086, 3088, 3100, 3114, 3118, 3121, 3128, 3136, 3137, 3506
Zero-point energy: 858 kJ/mol
Entropy at 298.15 K (vibrations below 60 cm^-1 counted as 60): 491.6 J/(mol K)
Rotational constants (GHz): 0.790, 0.568, 0.503

36
CN[C@@]12CCC[C@@H]1[C@@H](N(C)C)CSC2
H -2.3659 -1.0995 1.0622
H 2.7557 0.9928 2.4574
H 1.2137 1.8865 2.5421
H 2.4032 0.3369 -1.1468
H 0.5045 -2.7737 -0.8614
C -1.2892 0.0270 -0.4587
N 1.5670 0.9720 0.6816
H 0.6341 -0.4774 -1.2057
H -1.5152 -2.8868 -2.0855
C 0.0673 -0.7147 -0.3042
C 0.1358 -0.4159 2.2041
H -1.5525 -0.5637 -2.5088
C -1.9706 -0.8242 -1.5363
H -2.4034 -2.7319 -0.5894
H 1.7266 -1.1060 1.0043
C -1.6168 -2.2770 -1.1900
H 3.0845 1.8156 -0.4782
H 0.5702 1.4792 -1.9833
H -0.4835 2.8881 -2.0814
C -0.4763 1.8031 -1.9977
H -0.4309 -2.6340 0.6071
H -3.0496 0.4876 0.6701
H -0.2107 -1.4405 2.3404
S -1.3034 0.6717 2.2505
H 2.5568 2.5358 1.6139
H -3.0431 -0.6347 -1.5788
H 3.5121 0.2429 0.2288
C 2.6975 0.8301 -0.2241
N -1.2392 1.4397 -0.8155
H -0.8426 1.9291 -0.0213
C -0.2953 -2.2061 -0.3866
C -2.1228 -0.0639 0.8204
H 0.7519 -0.1750 3.0664
C 2.0437 1.6174 1.8943
C 0.9347 -0.3382 0.9057
H -0.9482 1.4079 -2.8957

CN[C@@]12CCC[C@@H]1[C@H](N(C)C)CSC2, C11H22N2S

Harmonic vibrations (cm^-1): 55, 89, 104, 120, 149, 162, 186, 211, 237, 240, 269, 293, 314, 330, 335, 357, 373, 435, 478, 506, 537, 563, 620, 643, 731, 767, 783, 800, 818, 844, 862, 894, 917, 933, 962, 1013, 1034, 1039, 1051, 1064, 1072, 1083, 1114, 1122, 1144, 1157, 1162, 1174, 1187, 1207, 1217, 1242, 1258, 1265, 1269, 1280, 1292, 1309, 1314, 1329, 1347, 1354, 1376, 1385, 1404, 1441, 1457, 1460, 1469, 1478, 1493, 1496, 1503, 1506, 1507, 1508, 1512, 1525, 1526, 1537, 2889, 2932, 2939, 2975, 3049, 3053, 3056, 3058, 3062, 3071, 3080, 3091, 3092, 3095, 3103, 3115, 3118, 3122, 3127, 3140, 3144, 3502
Zero-point energy: 858 kJ/mol
Entropy at 298.15 K (vibrations below 60 cm^-1 counted as 60): 494.9 J/(mol K)
Rotational constants (GHz): 0.760, 0.537, 0.457

36
CN[C@@]12CCC[C@@H]1[C@H](N(C)C)CSC2
H -2.5679 -0.5511 1.5864
H -0.1324 2.6685 0.1789
S 1.2650 -2.4648 -0.8113
H 0.8863 -0.6642 -2.3589
H -3.5468 0.3788 -0.3449
H 3.3767 1.5891 -0.5456
H -2.8157 -2.0803 0.7586
N -0.2102 -1.6611 1.8566
H 0.7241 -2.0067 1.6707
H 2.8203 2.8478 -1.6640
H 1.7024 0.1355 0.4715
H -1.1497 -0.3101 3.1570
H -1.1385 0.0846 -2.0090
N 1.2869 1.6215 -0.9760
H -1.0507 -2.2250 -1.3430
H 0.2650 -1.1228 3.7995
H 2.9341 1.1900 -2.2205
C 1.4554 -0.7847 -1.4363
H 1.4755 2.5683 0.9272
C -2.3257 -1.1100 0.6818
C 2.6770 1.8109 -1.3675
C -0.1485 -0.6580 2.9068
H -0.7715 -3.3263 0.0134
C 0.9339 2.6680 -0.0274
C -0.3987 0.1293 0.0334
C -1.4597 0.4370 -1.0294
H -1.6223 1.5083 -1.1325
H -3.0942 -0.9759 -1.3501
H 0.4646 0.2195 2.6667
C 1.0574 0.2811 -0.4158
H -0.5609 0.8162 0.8666
H 2.5112 -0.7096 -1.6834
C -2.7346 -0.3110 -0.5659
C -0.4909 -2.3661 -0.4185
H 1.1864 3.6335 -0.4611
C -0.8033 -1.2600 0.5859